## Conformers, calculated (gas phase, atoms numbered as in the SMILES, hydrogens last, machine-learned potential, ±0.1 kcal/mol)

### Cc1cnnc(NC(F)F)n1

| conformer | shape | energy above the lowest (kcal/mol) |
| --- | --- | --- |
| 1 | N5-C6-N7-C8 -166°; C6-N7-C8-F9 -158° | 0.00 |
| 2 | N5-C6-N7-C8 14°; C6-N7-C8-F9 84° | 0.06 |
| 3 | N5-C6-N7-C8 165°; C6-N7-C8-F9 160° | 0.13 |
| 4 | N5-C6-N7-C8 -167°; C6-N7-C8-F9 53° | 3.27 |

### Cc1cnnc(P(C)C)c1C#N

| conformer | shape | energy above the lowest (kcal/mol) |
| --- | --- | --- |
| 1 | N5-C6-P7-C8 51° | 0.00 |
| 2 | N5-C6-P7-C8 128° | 2.51 |

### Cc1cnnc(S(N)(=O)=O)c1NC/C=N/O

| conformer | shape | energy above the lowest (kcal/mol) |
| --- | --- | --- |
| 1 | N5-C6-S7-N8 -32°; C6-S7-N8-H21 56°; C6-C11-N12-C13 -152°; C11-N12-C13-C14 56°; N12-C13-C14-N15 2°; hydrogen bond N12-H···O10 1.92 Å | 0.00 |
| 2 | N5-C6-S7-N8 22°; C6-S7-N8-H21 -56°; C6-C11-N12-C13 -138°; C11-N12-C13-C14 150°; N12-C13-C14-N15 -2°; hydrogen bond N12-H···O9 2.10 Å | 0.02 |
| 3 | N5-C6-S7-N8 22°; C6-S7-N8-H21 70°; C6-C11-N12-C13 -130°; C11-N12-C13-C14 -123°; N12-C13-C14-N15 131°; hydrogen bond N12-H···O10 2.04 Å | 0.15 |
| 4 | N5-C6-S7-N8 48°; C6-S7-N8-H21 -76°; C6-C11-N12-C13 136°; C11-N12-C13-C14 -50°; N12-C13-C14-N15 122°; hydrogen bond N12-H···O10 1.93 Å | 1.67 |
| 5 | N5-C6-S7-N8 47°; C6-S7-N8-H21 149°; C6-C11-N12-C13 147°; C11-N12-C13-C14 -167°; N12-C13-C14-N15 122°; hydrogen bond N12-H···O9 1.89 Å | 4.15 |

### Cc1cnnc(S(N)(=O)=O)c1NC/C=N\O

| conformer | shape | energy above the lowest (kcal/mol) |
| --- | --- | --- |
| 1 | N5-C6-S7-N8 38°; C6-S7-N8-H21 69°; C6-C11-N12-C13 -131°; C11-N12-C13-C14 38°; N12-C13-C14-N15 53°; hydrogen bond N12-H···O10 1.98 Å | 0.00 |
| 2 | N5-C6-S7-N8 24°; C6-S7-N8-H21 70°; C6-C11-N12-C13 -134°; C11-N12-C13-C14 -115°; N12-C13-C14-N15 156°; hydrogen bond N12-H···O9 2.02 Å | 0.99 |
| 3 | N5-C6-S7-N8 -11°; C6-S7-N8-H21 57°; C6-C11-N12-C13 34°; C11-N12-C13-C14 64°; N12-C13-C14-N15 64° | 1.04 |
| 4 | N5-C6-S7-N8 47°; C6-S7-N8-H21 -77°; C6-C11-N12-C13 -130°; C11-N12-C13-C14 36°; N12-C13-C14-N15 52°; hydrogen bond N12-H···O9 1.97 Å | 2.62 |
| 5 | N5-C6-S7-N8 36°; C6-S7-N8-H21 -84°; C6-C11-N12-C13 -134°; C11-N12-C13-C14 47°; N12-C13-C14-N15 -148°; hydrogen bond N12-H···O9 1.97 Å | 3.12 |

### Cc1cnnc(S)c1C#CN1C[C@@H]2CCCC[C@H]2N1

| conformer | shape | energy above the lowest (kcal/mol) |
| --- | --- | --- |
| 1 | N5-C6-S7-H24 0°; C12 on C13 equatorial; N19 on C18 equatorial | 0.00 |
| 2 | N5-C6-S7-H24 179°; C12 on C13 equatorial; N19 on C18 equatorial | 0.15 |
| 3 | N5-C6-S7-H24 -1° | 4.70 |
| 4 | N5-C6-S7-H24 0° | 5.51 |

### Cc1cnnc2c(C(=O)O)cncc12

| conformer | shape | energy above the lowest (kcal/mol) |
| --- | --- | --- |
| 1 | C6-C7-C8-O9 179°; C7-C8-O10-H19 0°; hydrogen bond O10-H···N5 1.75 Å | 0.00 |
| 2 | C6-C7-C8-O9 -137°; C7-C8-O10-H19 179° | 6.04 |
| 3 | C6-C7-C8-O9 -45°; C7-C8-O10-H19 177° | 6.76 |